Effects of one substituent (calculated, isolated molecules, 298.15 K, machine-learned potential, ±2 kJ/mol)

**Bond dissociation enthalpy**

substituent: molecule, product, bond dissociation enthalpy (kJ/mol)
acetyl: CC(=O)c1cccc(NC(=O)CO)c1, CC(=O)c1cccc(NC(=O)[CH]O)c1 + [H], 352
methylthio: CSc1cccc(NC(=O)CO)c1, CSc1cccc(NC(=O)[CH]O)c1 + [H], 352
vinyl: C=Cc1cccc(NC(=O)CO)c1, C=Cc1cccc(NC(=O)[CH]O)c1 + [H], 352
carbamoyl: NC(=O)c1cccc(NC(=O)CO)c1, NC(=O)c1cccc(NC(=O)[CH]O)c1 + [H], 352
cyclopropyl: O=C(CO)Nc1cccc(C2CC2)c1, O=C([CH]O)Nc1cccc(C2CC2)c1 + [H], 352
ethynyl: C#Cc1cccc(NC(=O)CO)c1, C#Cc1cccc(NC(=O)[CH]O)c1 + [H], 352
benzyl: O=C(CO)Nc1cccc(Cc2ccccc2)c1, O=C([CH]O)Nc1cccc(Cc2ccccc2)c1 + [H], 352
methyl: Cc1cccc(NC(=O)CO)c1, Cc1cccc(NC(=O)[CH]O)c1 + [H], 352
dimethylamino: CN(C)c1cccc(NC(=O)CO)c1, CN(C)c1cccc(NC(=O)[CH]O)c1 + [H], 352
bromo: O=C(CO)Nc1cccc(Br)c1, O=C([CH]O)Nc1cccc(Br)c1 + [H], 353
trifluoromethyl: O=C(CO)Nc1cccc(C(F)(F)F)c1, O=C([CH]O)Nc1cccc(C(F)(F)F)c1 + [H], 353
nitro: O=C(CO)Nc1cccc([N+](=O)[O-])c1, O=C([CH]O)Nc1cccc([N+](=O)[O-])c1 + [H], 353

**Deprotonation enthalpy**

substituent: molecule, product, deprotonation enthalpy (kJ/mol)
difluoromethyl: COC(=O)C(N)CC(F)F, COC(=O)[C-](N)CC(F)F, 1523
4-chlorophenyl: COC(=O)C(N)Cc1ccc(Cl)cc1, COC(=O)[C-](N)Cc1ccc(Cl)cc1, 1526
fluoromethyl: COC(=O)C(N)CCF, COC(=O)[C-](N)CCF, 1532
ethynyl: C#CCC(N)C(=O)OC, C#CC[C-](N)C(=O)OC, 1541
amino: COC(=O)C(N)CN, COC(=O)[C-](N)CN, 1547
H: COC(=O)C(C)N, COC(=O)[C-](C)N, 1563

**Proton affinity**

substituent: molecule, product, proton affinity (kJ/mol)
trifluoromethyl: FC(F)(F)c1ccc2ccccc2n1, FC(F)(F)c1ccc2ccccc2[nH+]1, 914
carboxy: O=C(O)c1ccc2ccccc2n1, O=C(O)c1ccc2ccccc2[nH+]1, 934
carbamoyl: NC(=O)c1ccc2ccccc2n1, NC(=O)c1ccc2ccccc2[nH+]1, 941
H: c1ccc2ncccc2c1, c1ccc2[nH+]cccc2c1, 952
ethynyl: C#Cc1ccc2ccccc2n1, C#Cc1ccc2ccccc2[nH+]1, 954
acetoxy: CC(=O)Oc1ccc2ccccc2n1, CC(=O)Oc1ccc2ccccc2[nH+]1, 962
methoxycarbonyl: COC(=O)c1ccc2ccccc2n1, COC(=O)c1ccc2ccccc2[nH+]1, 963
vinyl: C=Cc1ccc2ccccc2n1, C=Cc1ccc2ccccc2[nH+]1, 965
ethyl: CCc1ccc2ccccc2n1, CCc1ccc2ccccc2[nH+]1, 972
isopropyl: CC(C)c1ccc2ccccc2n1, CC(C)c1ccc2ccccc2[nH+]1, 975
phenyl: c1ccc(-c2ccc3ccccc3n2)cc1, c1ccc(-c2ccc3ccccc3[nH+]2)cc1, 976
aminomethyl: NCc1ccc2ccccc2n1, NCc1ccc2ccccc2[nH+]1, 997